Vibrations of CN(C)c1ccc(Cl)cc1, C8H10ClN (computed, gas phase, harmonic)

Frequencies (harmonic, cm-1): 67, 82, 168, 177, 215, 236, 326, 336, 359, 421, 480, 482, 521, 630, 644, 714, 781, 811, 827, 944, 964, 970, 1022, 1086, 1128, 1134, 1141, 1158, 1196, 1215, 1263, 1323, 1349, 1378, 1442, 1458, 1485, 1497, 1503, 1518, 1536, 1547, 1613, 1652, 2983, 2989, 3088, 3089, 3135, 3144, 3203, 3204, 3227, 3228
Zero-point energy: 103.1 kcal/mol
Entropy at 298.15 K (vibrations below 60 cm^-1 counted as 60): 406.6 J/(mol K)
Rotational constants (GHz): 3.511, 0.560, 0.488